**Isomers, calculated (isolated molecules, 298.15 K)**

C10H13FN2 (±1 kJ/mol)

isomer: ΔH relative to the lowest isomer listed (kJ/mol)
CN(/C=C/CF)Cc1ccncc1: 0
CN(/C=C\CF)Cc1ccncc1: 14

C9H9NO3 (±2 kJ/mol)

Cc1cc(C(N)=O)cc(C(=O)O)c1: 0
CC(=O)Oc1ccc(C(N)=O)cc1: 55
O=Cc1cccc(C(=O)NCO)c1: 115
O=CCNc1cccc(C(=O)O)c1: 116
CC(=O)Oc1ccnc(C(C)=O)c1: 120
NC(=O)COc1cccc(C=O)c1: 139

C11H10F4N2O4 (±4 kJ/mol)

CC(=O)c1cc(C/C(O)=C/NO)c(OC(F)(F)F)nc1F: 0
CCOC1([C@H](OC#N)c2nc(F)oc2OC(F)(F)F)CC1: 123

C10H13NO2S (±3 kJ/mol)

O=C(CCCO)SCc1ccncc1: 0
COc1ccc(CC(=O)SCN)cc1: 16
CS(=O)(=O)C/C=N/Cc1ccccc1: 63
NCCC(=S)OCOc1ccccc1: 65
NCCOC(=S)COc1ccccc1: 90

C6H8BF3O3 (±2 kJ/mol)

O=C1[C@H](B(O)O)CC[C@H]1C(F)(F)F: 0
OB(O)/C=C/[C@H]1C[C@@H]1OC(F)(F)F: 168
C=C(CO/C=C/C(F)(F)F)B(O)O: 170
C=CO[C@H](/C=C/B(O)O)C(F)(F)F: 177

C9H6F3N5O (±1.2 kJ/mol)

FC(F)(F)O/C(=C\c1ccncc1)c1nnn[nH]1: 0
FC(F)(F)O/C(=C/c1ccncc1)c1nnn[nH]1: 14